**Calculated geometry (gas phase, Å, at the energy minimum)**

**C=CCCOC(=O)OCC#CC, C9H12O3**

24
C=CCCOC(=O)OCC#CC C9H12O3
C -2.570 1.837 -0.488
H -4.011 0.710 3.752
C 3.968 -2.247 -0.625
H 5.043 -2.263 -0.528
H -3.518 1.996 -0.994
C -2.963 0.794 1.931
C 1.788 -1.016 -0.614
H 3.806 -0.194 -0.276
C 1.416 -0.165 -1.816
H 1.368 -0.550 0.278
H 1.873 0.820 -1.753
H 1.349 -2.008 -0.723
C -2.782 1.270 0.839
O 0.072 1.643 -0.394
C -0.533 0.921 -1.143
C 3.276 -1.117 -0.485
H 3.472 -3.186 -0.832
H -2.292 0.334 3.875
H 1.714 -0.648 -2.742
O -1.853 0.933 -1.345
H -3.408 -0.842 3.176
H -2.027 2.777 -0.421
O -0.010 -0.017 -1.927
C -3.178 0.218 3.254

Rotational constants (GHz): 1.412, 0.401, 0.334

**COC(=O)CN(C)[C@@H]1C[C@H]2CC[C@@H]2O1, C10H17NO3**

31
COC(=O)CN(C)[C@@H]1C[C@H]2CC[C@@H]2O1 C10H17NO3
C -1.520 -0.018 3.090
O -2.149 0.551 0.615
H 1.225 -2.111 -1.215
H -1.740 -1.860 -3.039
C 1.931 1.771 1.409
C -1.153 1.064 1.063
O 0.769 -0.743 0.242
C -0.202 -0.676 -1.862
C -0.800 -1.960 -2.506
H 1.742 -0.041 -2.607
C -0.234 1.990 0.275
H -1.057 -0.177 -1.402
C -0.857 -2.513 -1.031
H -2.569 0.265 3.109
C 1.408 0.375 -0.482
H 2.484 0.200 -0.439
C 0.924 0.326 -1.989
H -1.421 -1.006 2.647
O -0.759 0.928 2.334
H 0.652 1.322 -2.329
H -0.283 2.977 0.738
H 1.684 1.034 2.175
C 0.349 -1.581 -0.813
H 1.747 2.765 1.813
H -1.752 -2.149 -0.530
H -0.661 2.064 -0.723
H -0.084 -2.517 -3.109
H -1.098 -0.003 4.088
N 1.163 1.612 0.180
H -0.723 -3.579 -0.868
H 2.989 1.691 1.166

Rotational constants (GHz): 0.996, 0.618, 0.479

**COC(=O)CN(C)[C@@H]1C[C@H]2CC[C@H]2O1, C10H17NO3**

31
COC(=O)CN(C)[C@@H]1C[C@H]2CC[C@H]2O1 C10H17NO3
O 0.497 2.444 1.282
C -0.924 -2.246 -2.149
H 1.145 4.026 0.101
H 1.120 -1.447 -2.530
H 1.865 -1.176 -0.268
H -2.630 -0.807 -1.758
C 0.227 3.509 0.367
H -1.297 -2.874 -1.340
H -0.236 3.110 -0.533
O 1.980 1.647 -0.205
H 1.023 -2.728 -0.100
H 1.628 0.713 2.776
N 0.318 -0.546 1.795
C -0.497 -0.172 -1.648
H -0.455 4.175 0.884
H -0.393 0.136 3.634
C 1.361 1.527 0.822
H -0.145 0.741 -2.124
H -0.851 -2.851 -3.049
C 0.355 -1.461 -1.759
C -0.773 -0.056 2.632
C -1.688 -0.906 -2.293
H -0.966 -1.698 0.724
H -1.834 -0.616 -3.333
H 2.360 -0.213 1.467
H -1.533 -0.833 2.698
H -1.234 0.857 2.249
C -0.142 -1.006 0.522
C 0.904 -1.678 -0.364
O -0.659 0.090 -0.264
C 1.474 0.340 1.765

Rotational constants (GHz): 1.104, 0.545, 0.477

**CC(=N)OCC(C)=O, C5H9NO2**

17
CC(=N)OCC(C)=O C5H9NO2
H -1.275 -3.096 -1.034
H -2.209 -1.651 -1.469
C -0.247 0.772 0.905
C 1.762 2.154 0.166
C -0.639 -1.287 -0.095
H -0.820 1.531 1.438
O 0.081 1.426 -1.367
N 0.618 -1.458 -0.079
H 0.857 -2.338 -0.521
H -2.443 -2.397 0.107
O -1.186 -0.176 0.445
H 0.469 0.315 1.587
C 0.497 1.450 -0.236
H 2.525 1.397 0.351
C -1.703 -2.172 -0.659
H 1.623 2.714 1.091
H 2.090 2.815 -0.630

Rotational constants (GHz): 4.271, 1.260, 1.246

**Nc1c(CCCc2nnn[nH]2)nc(CCO)nc1[N+](=O)[O-], C10H14N8O3**

35
Nc1c(CCCc2nnn[nH]2)nc(CCO)nc1[N+](=O)[O-] C10H14N8O3
N -3.371 -0.387 0.833
C 0.224 -1.318 0.290
H 2.050 2.868 2.839
N -0.068 1.583 -1.207
H 2.375 1.598 1.652
C 1.467 -1.642 -1.930
C -1.186 -1.380 0.091
H 2.097 -2.194 0.054
O -3.908 0.515 1.436
H 0.424 2.074 -0.459
C 0.299 0.552 -1.978
C 1.168 -2.167 -0.512
H 2.384 -2.119 -2.272
H 0.685 -1.925 -2.634
H 2.137 0.149 -2.926
H -1.144 -2.425 -1.625
N -1.707 -2.269 -0.806
N -1.346 0.322 1.786
N -1.755 1.020 -2.342
C -0.032 0.296 1.892
O 0.956 2.907 1.079
C 1.629 -0.120 -2.000
C -1.899 -0.500 0.908
N -0.743 0.190 -2.701
H 1.187 0.687 3.599
C 1.590 2.177 2.132
O -3.961 -1.230 0.156
H 0.229 3.415 1.448
C 0.625 1.247 2.848
N -1.362 1.858 -1.441
H -0.152 1.813 3.360
H 2.239 0.244 -1.171
H -2.689 -2.148 -0.991
H 0.783 -3.187 -0.577
N 0.776 -0.500 1.171

Rotational constants (GHz): 0.375, 0.349, 0.276

**C=C[C@@]12CCS[C@@]1(Cl)C[C@@H](S)CS2, C9H13ClS3**

26
C=C[C@@]12CCS[C@@]1(Cl)C[C@@H](S)CS2 C9H13ClS3
H -0.840 -3.709 0.427
H -1.473 3.034 -0.599
H -1.249 -0.265 -3.231
C -0.190 0.457 1.150
H -1.716 0.544 -1.020
H -0.610 3.788 0.751
C 0.543 2.258 -0.299
S 1.913 -0.148 -0.532
C -0.601 -0.996 1.338
C 0.580 -1.952 1.151
H -1.377 -1.226 0.603
H -1.029 -1.137 2.329
C -0.689 0.362 -1.314
H 1.367 2.530 0.357
Cl 1.070 0.834 2.406
H 1.307 -1.775 1.944
S 0.059 -3.672 1.419
C 0.357 0.738 -0.275
C 1.273 -1.815 -0.201
H 0.760 2.605 -1.308
C -0.774 2.857 0.216
S -1.541 1.638 1.352
C -0.436 -0.088 -2.542
H 2.138 -2.474 -0.241
H 0.572 -0.287 -2.879
H 0.590 -2.099 -1.002

Rotational constants (GHz): 0.715, 0.433, 0.376